Deprotonation enthalpies, calculated (isolated molecules, 298.15 K, machine-learned potential, ±0.03 eV):

CC(=O)Oc1cc(Cl)cc(Cc2ccccc2)c1:

ion formed	atom	deprotonation enthalpy (eV)
[CH2-]C(=O)Oc1cc(Cl)cc(Cc2ccccc2)c1	C	15.420

c1cnc(CC2CCCCNC2)cn1:

ion formed	atom	deprotonation enthalpy (eV)
c1cnc(CC2CCCC[N-]C2)cn1	N	16.560

C#CCP(C)n1ncnc1SCNC(C)=O:

ion formed	atom	deprotonation enthalpy (eV)
C#CCP(C)n1ncnc1SC[N-]C(C)=O	N	15.121
C#CCP(C)n1ncnc1SCNC([CH2-])=O	C	15.812
[C-]#CCP(C)n1ncnc1SCNC(C)=O	C	15.901

O=[N+]([O-])CCC[N+](=O)[O-]:

ion formed	atom	deprotonation enthalpy (eV)
O=[N+]([O-])[CH-]CC[N+](=O)[O-]	C	14.808

COC(=O)c1ccc2nc(C3CC3)[nH]c2c1:

ion formed	atom	deprotonation enthalpy (eV)
COC(=O)c1ccc2nc(C3CC3)[n-]c2c1	N	14.488